Bond dissociation enthalpies of CN(CN)c1cccc(C(N)=O)c1C=NOC(F)(F)F, calculated (gas phase, 298.15 K, some bonds left out, from a machine-learned potential, ±0.03 eV):

bond,radicals formed,bond dissociation enthalpy (eV)
C-F,CN(CN)c1cccc(C(N)=O)c1C=NO[C](F)F + [F],5.577
C-H,CN(CN)c1cc[c]c(C(N)=O)c1C=NOC(F)(F)F + [H],4.919
C-H,CN(CN)c1[c]ccc(C(N)=O)c1C=NOC(F)(F)F + [H],4.886
C-H,CN(CN)c1c[c]cc(C(N)=O)c1C=NOC(F)(F)F + [H],4.882
N-H,CN(CN)c1cccc(C([NH])=O)c1C=NOC(F)(F)F + [H],4.794
C-C,CN(CN)c1[c]c(C(N)=O)ccc1 + [CH]=NOC(F)(F)F,4.582
N-H,CN(C[NH])c1cccc(C(N)=O)c1C=NOC(F)(F)F + [H],4.463
C-C,CN(CN)c1ccc[c]c1C=NOC(F)(F)F + N[C]=O,4.237
C-N,CN(CN)c1cccc([C]=O)c1C=NOC(F)(F)F + [NH2],4.173
C-N,C[N]CN + NC(=O)c1ccc[c]c1C=NOC(F)(F)F,4.064
C-H,[CH2]N(CN)c1cccc(C(N)=O)c1C=NOC(F)(F)F + [H],3.982
C-H,CN([CH]N)c1cccc(C(N)=O)c1C=NOC(F)(F)F + [H],3.952
C-N,[CH2]N(C)c1cccc(C(N)=O)c1C=NOC(F)(F)F + [NH2],3.508
C-O,CN(CN)c1cccc(C(N)=O)c1C=N[O] + F[C](F)F,3.489
C-N,[CH3] + NC[N]c1cccc(C(N)=O)c1C=NOC(F)(F)F,3.030
C-N,C[N]c1cccc(C(N)=O)c1C=NOC(F)(F)F + [CH2]N,2.880
N-O,CN(CN)c1cccc(C(N)=O)c1C=[N] + [O]C(F)(F)F,2.738